Heats of reaction, computed (isolated molecules, 298.15 K, ±0.7 kcal/mol)

| reaction | reaction enthalpy (kcal/mol) |
| --- | --- |
| methylamine, CN + CSC1CC(C)OC1=O -> CSC1CC(CN)OC1=O + methane, C | -5.4 |
| CSC1CC(C(N)Cl)OC1=O + hydrogen chloride, Cl -> CSC1CC(CN)OC1=O + chlorine, ClCl | 31.9 |
| O=CC1NC1(Cl)[N+](=O)[O-] + hydrogen chloride, Cl -> O=CC1NC1[N+](=O)[O-] + chlorine, ClCl | 21.4 |
| formaldehyde, C=O + CC1NC1[N+](=O)[O-] -> O=CC1NC1[N+](=O)[O-] + methane, C | -6.7 |
| CC(O)(C#N)CCC(O)C1CC1 -> CC(=O)CCC(O)C1CC1 + hydrogen cyanide, C#N | 12.6 |
| CC(=O)CCC(O)C1(Cl)CC1 + hydrogen chloride, Cl -> CC(=O)CCC(O)C1CC1 + chlorine, ClCl | 30.1 |